Calculated tautomers (gas phase, 298.15 K, ±1.7 to 4 kJ/mol)

| tautomer A | tautomer B | ΔH (A to B) (kJ/mol) | ΔG (A to B) (kJ/mol) |
| --- | --- | --- | --- |
| CC=C1C=CN=C(OC2CCCC3CCCCCC32)N1 | CCc1ccnc(OC2CCCC3CCCCCC32)n1 | -79.6 | -76.6 |
| CC=C1C=CNC(OC2CCCC3CCCCCC32)=N1 | CCc1ccnc(OC2CCCC3CCCCCC32)n1 | -76.1 | -72.3 |
| CSc1cccc(C(=O)C=CO)c1 | CSc1cccc(C(=O)CC=O)c1 | 17.9 | 13.9 |
| CSc1cccc(C(O)=CC=O)c1 | CSc1cccc(C(=O)CC=O)c1 | 15.5 | 11.0 |
| C=C(O)c1cccc(OCC(C)(C)C)c1 | CC(=O)c1cccc(OCC(C)(C)C)c1 | -54.0 | -55.5 |
| CP(C)C1=NC2=NC(=C(O)Cn3cccc3Br)CC2N1 | CP(C)c1nc2c([nH]1)NC(C(=O)Cn1cccc1Br)C2 | -29.9 | -30.2 |
| CP(C)C1=NC2=NC(C(=O)Cn3cccc3Br)CC2N1 | CP(C)c1nc2c([nH]1)NC(C(=O)Cn1cccc1Br)C2 | -5.4 | -6.3 |
| CP(C)C1=NC2CC(=C(O)Cn3cccc3Br)N=C2N1 | CP(C)c1nc2c([nH]1)NC(C(=O)Cn1cccc1Br)C2 | -24.2 | -25.3 |
| CP(C)c1nc2c([nH]1)CC(C(=O)Cn1cccc1Br)N2 | CP(C)c1nc2c([nH]1)NC(C(=O)Cn1cccc1Br)C2 | 4.5 | 1.8 |
| CC=C1C=C(SC)CC(O)=N1 | CCc1cc(SC)cc(O)n1 | -88.6 | -86.2 |
| CC=C1C=C(SC)C=C(O)N1 | CCc1cc(SC)cc(O)n1 | -120.0 | -115.4 |
| CCc1cc(SC)cc(=O)[nH]1 | CCc1cc(SC)cc(O)n1 | -8.1 | -7.3 |
| CCC1=NC(=O)CC(SC)=C1 | CCc1cc(SC)cc(O)n1 | -89.7 | -84.8 |
| OCC1COC(O)=C1Cl | O=C1OCC(CO)C1Cl | -90.0 | -88.7 |
| O=C(C=CCc1cccc(OCn2ccnc2)c1)c1nncs1 | O=C(CC=Cc1cccc(OCn2ccnc2)c1)c1nncs1 | 8.7 | 7.2 |
| OC(=CC=Cc1cccc(OCn2ccnc2)c1)c1nncs1 | O=C(CC=Cc1cccc(OCn2ccnc2)c1)c1nncs1 | -7.1 | -7.6 |
| OC(=Cc1ccco1)Oc1ccccc1 | O=C(Cc1ccco1)Oc1ccccc1 | -67.5 | -70.2 |